**Computed acidities of CC=CN(C)CO (isolated molecules, 298.15 K, machine-learned potential, ±1.8 kJ/mol)**

ion formed,atom,deprotonation enthalpy (kJ/mol)
CC=CN(C)C[O-],O,1533